Vibrations of O=C1OC[C@@H](c2ccc(Cl)cc2)[C@H]1[SiH3], C10H11ClO2Si (computed, isolated molecules, harmonic):

Harmonic vibrations (cm^-1): 35, 53, 56, 129, 142, 151, 181, 209, 265, 270, 334, 397, 408, 414, 484, 518, 549, 599, 636, 642, 664, 704, 741, 781, 790, 828, 846, 857, 920, 936, 955, 965, 965, 971, 989, 1000, 1035, 1067, 1088, 1123, 1129, 1156, 1189, 1205, 1208, 1230, 1248, 1285, 1310, 1333, 1376, 1398, 1446, 1526, 1533, 1619, 1647, 1832, 2251, 2276, 2284, 3027, 3060, 3090, 3134, 3176, 3183, 3210, 3214
Zero-point energy: 486 kJ/mol
Entropy at 298.15 K (vibrations below 60 cm^-1 counted as 60): 479.9 J/(mol K)
Rotational constants (GHz): 1.085, 0.299, 0.283